Conformers of O=[N+]([O-])[C@@]1(CCCc2cnc(Cl)nc2)C[C@H]2CCCC[C@H]2CCO1 (calculated, isolated molecules, atoms numbered as in the SMILES, hydrogens last, machine-learned potential, ±0.1 kcal/mol)

{"conformer": "1", "shape": "O1-N2-C4-C5 -64°; N2-C4-C5-C6 -54°; C4-C5-C6-C7 -167°; C5-C6-C7-C8 65°; C6-C7-C8-C9 -108°; C15 on C16 equatorial; C22 on C21 axial", "relative_energy_kcal_per_mol": 0.00}
{"conformer": "2", "shape": "O1-N2-C4-C5 -62°; N2-C4-C5-C6 -54°; C4-C5-C6-C7 -177°; C5-C6-C7-C8 -61°; C6-C7-C8-C9 -66°; C15 on C16 equatorial; C22 on C21 axial", "relative_energy_kcal_per_mol": 0.86}
{"conformer": "3", "shape": "O1-N2-C4-C5 114°; N2-C4-C5-C6 -56°; C4-C5-C6-C7 -176°; C5-C6-C7-C8 178°; C6-C7-C8-C9 87°; C15 on C16 equatorial; C22 on C21 axial", "relative_energy_kcal_per_mol": 1.02}
{"conformer": "4", "shape": "O1-N2-C4-C5 117°; N2-C4-C5-C6 -58°; C4-C5-C6-C7 -68°; C5-C6-C7-C8 -51°; C6-C7-C8-C9 -64°", "relative_energy_kcal_per_mol": 1.72}
{"conformer": "5", "shape": "O1-N2-C4-C5 -58°; N2-C4-C5-C6 -60°; C4-C5-C6-C7 -178°; C5-C6-C7-C8 -60°; C6-C7-C8-C9 105°", "relative_energy_kcal_per_mol": 2.60}